## Computed reaction energies (gas phase, 298.15 K, machine-learned potential, ±0.03 eV)

reaction: reaction enthalpy (eV) | Gibbs energy of reaction (eV)
- C=CC(=O)CS(C)(=O)=O + hydrogen, [H][H] -> C=CC(O)CS(C)(=O)=O: -0.682 | -0.294
- C=CC(=O)CS(C)(=O)=O + water, O -> CC(O)C(=O)CS(C)(=O)=O: -0.595 | -0.084
- C=CC(=O)CS(C)(=O)=O + water, O -> CS(=O)(=O)CC(=O)CCO: -0.461 | 0.066
- C=CC(=O)CS(C)(=O)=O + hydrogen cyanide, C#N -> C=CC(O)(C#N)CS(C)(=O)=O: -0.434 | 0.083
- C=CC(=O)CS(C)(=O)=O + hydrogen, [H][H] -> CCC(=O)CS(C)(=O)=O: -1.365 | -1.005
- C=CC(=O)CS(C)(=O)=O + hydrogen bromide, Br -> CS(=O)(=O)CC(=O)CCBr: -0.714 | -0.261
- C=CC(=O)CS(C)(=O)=O + methanol, CO -> C=CC(O)(CS(C)(=O)=O)OC: -0.515 | 0.068
- C=CC(=O)CS(C)(=O)=O + 1,3-butadiene, C=CC=C -> CS(=O)(=O)CC(=O)C1CC=CCC1: -1.731 | -1.090